Reaction enthalpies from bond strengths, calculated (gas phase, 298.15 K, bond dissociation enthalpies in kcal/mol, machine-learned potential, ±0.4 kcal/mol):

ethyl nitrate (CCO[N+](=O)[O-]) + hydrogen chloride (Cl) → chloromethane (CCl) + methyl nitrate (CO[N+](=O)[O-]); broken C-C in ethyl nitrate (CCO[N+](=O)[O-]) 91.2, Cl-H in hydrogen chloride (Cl) 103.0; formed C-Cl in chloromethane (CCl) 83.6, C-H in methyl nitrate (CO[N+](=O)[O-]) 100.2; ΔH 194.2 - 183.8 = 10.4 kcal/mol